Conformers, computed (isolated molecules, atoms numbered as in the SMILES, hydrogens last, machine-learned potential, ±0.1 kcal/mol)

FC(F)(F)O[C@@H]1Oc2cnnnc2S1:

conformer,shape,ΔE (kcal/mol)
1,F1-C2-O5-C6 57°; C2-O5-C6-O7 -90°,0.00
2,F1-C2-O5-C6 -155°; C2-O5-C6-O7 76°,1.68

CO/C(Cc1cccs1)=N/CC=O:

conformer,shape,ΔE (kcal/mol)
1,C1-O2-C3-C4 176°; O2-C3-C4-C5 -104°; C3-C4-C5-C6 -114°; C3-N10-C11-C12 -94°; N10-C11-C12-O13 -171°,0.00
2,C1-O2-C3-C4 179°; O2-C3-C4-C5 107°; C3-C4-C5-C6 -34°; C3-N10-C11-C12 -78°; N10-C11-C12-O13 15°,0.29
3,C1-O2-C3-C4 180°; O2-C3-C4-C5 -114°; C3-C4-C5-C6 43°; C3-N10-C11-C12 -95°; N10-C11-C12-O13 168°,0.41
4,C1-O2-C3-C4 176°; O2-C3-C4-C5 -76°; C3-C4-C5-C6 90°; C3-N10-C11-C12 75°; N10-C11-C12-O13 -17°,0.64
5,C1-O2-C3-C4 176°; O2-C3-C4-C5 -87°; C3-C4-C5-C6 75°; C3-N10-C11-C12 169°; N10-C11-C12-O13 -160°,0.85